Computed bond strengths (isolated molecules, 298.15 K, ±0.02 eV):

CNc1cc[nH]c1

bond	radicals formed	bond dissociation enthalpy (eV)
C-N	[CH3] (methyl radical) + [NH]c1cc[nH]c1	2.917
C-N	C[NH] + [c]1cc[nH]c1	4.457
C-H	[CH2]Nc1cc[nH]c1 + [H] (hydrogen atom)	3.975
N-H	C[N]c1cc[nH]c1 + [H] (hydrogen atom)	3.612
C-H	CNc1[c]c[nH]c1 + [H] (hydrogen atom)	5.192
C-H	CNc1c[c][nH]c1 + [H] (hydrogen atom)	5.175
N-H	CNC1=C[N]C=C1 + [H] (hydrogen atom)	3.614
C-H	CNc1[c][nH]cc1 + [H] (hydrogen atom)	4.850

CNc1ccc(C)cc1

bond	radicals formed	bond dissociation enthalpy (eV)
C-N	[CH3] (methyl radical) + Cc1ccc([NH])cc1	3.067
C-N	C[NH] + Cc1cc[c]cc1	4.338
C-C	CNc1cc[c]cc1 + [CH3] (methyl radical)	4.490
C-H	[CH2]Nc1ccc(C)cc1 + [H] (hydrogen atom)	3.958
N-H	C[N]c1ccc(C)cc1 + [H] (hydrogen atom)	3.782
C-H	CNc1[c]cc(C)cc1 + [H] (hydrogen atom)	4.878
C-H	CNc1c[c]c(C)cc1 + [H] (hydrogen atom)	4.860
C-H	[CH2]c1ccc(NC)cc1 + [H] (hydrogen atom)	3.821